Geometry (computed, gas phase, Å, at the energy minimum)

19
C6H10ClNO
O 0.305 -2.152 -1.592
H -2.020 -2.526 -1.294
Cl -2.191 -2.880 1.029
H 1.829 -0.565 0.040
C 0.668 1.219 -0.144
C 1.141 -0.107 -0.675
C 1.592 2.027 0.718
H 0.559 0.502 1.957
H 2.560 1.603 0.938
H -3.171 -1.400 -0.502
H 0.028 1.785 -0.808
N -1.172 -0.873 -0.442
H 1.576 3.100 0.611
H -0.428 2.001 1.643
C 0.389 1.367 1.333
C 0.073 -1.147 -0.953
C -2.190 -1.855 -0.462
H 1.699 0.014 -1.603
H -1.250 -0.110 0.207

Structure: O=C(CC1CC1)NCCl